# Geometry (calculated, isolated molecules, Å, at the energy minimum)

## CC(=O)[C@@H]1[C@@H](C)[C@@](S)(Br)[C@@H]1N(C)CN, C9H17BrN2OS

Rotational constants (GHz): 0.648, 0.356, 0.297

31
CC(=O)[C@@H]1[C@@H](C)[C@@](S)(Br)[C@@H]1N(C)CN
C 2.3932 0.4957 1.4256
C -0.5646 -1.6481 -0.9031
C -1.6949 0.6246 -0.2225
C 0.0495 0.0530 1.0021
Br -1.9628 1.3761 2.5823
H 3.3696 0.3240 0.9797
O -0.6788 -1.3855 -2.0820
H 3.0468 0.2931 -2.2970
S -0.1230 2.8990 0.6235
H -3.5206 1.7535 -0.4308
C -0.9039 1.3131 0.9227
H -3.6746 0.3149 0.5793
C 0.0724 -2.9210 -0.4184
C 1.6298 0.5857 -0.8651
H -1.2518 0.9663 -1.1589
H 2.3153 -0.0983 2.3351
C -3.1980 0.7187 -0.3120
H 2.3066 1.5559 1.6932
H 0.1306 -0.3003 2.0270
H -3.5439 0.1564 -1.1789
H 1.9508 1.6321 -0.8358
N 1.3806 0.0686 0.4711
C -1.0420 -0.7060 0.1718
H -0.6566 -3.5065 0.1434
H 0.4391 -3.5014 -1.2599
H 0.8915 -2.6730 0.2577
H -1.6709 -1.2649 0.8692
H 2.3641 -1.0859 -1.7631
H -1.2636 3.5958 0.5466
N 2.7086 -0.1805 -1.4700
H 0.7015 0.5450 -1.4329

## C=CO[C@@H](/C=C/[SiH3])C(=O)O, C6H10O3Si

Rotational constants (GHz): 1.882, 0.599, 0.509

20
C=CO[C@@H](/C=C/[SiH3])C(=O)O
H -0.1155 -0.7812 1.9464
O -0.9247 0.8406 0.4516
C 0.7683 -1.1023 1.4055
C 0.1235 0.5077 -0.4180
H 0.7259 1.3896 -0.6543
H 1.1813 -3.6644 2.3040
H -2.4338 2.0994 0.8437
H 1.8618 -0.8107 -0.3820
H -0.7852 2.5448 -1.7387
H -1.7296 -1.0162 -2.5456
C 1.0008 -0.5364 0.2185
Si 1.8995 -2.3887 2.1145
H 3.0226 -2.5906 1.1784
H -2.2099 3.5256 -1.0918
O -1.5280 -0.6857 -1.6608
H 2.4216 -1.9595 3.4267
C -0.3594 -0.0428 -1.7566
O 0.2805 0.0495 -2.7703
C -1.6688 1.9242 0.1025
C -1.5308 2.6972 -0.9739

## CP(C)CC(=O)/N=C/C1CC1, C8H14NOP

Rotational constants (GHz): 2.391, 0.390, 0.373

25
CP(C)CC(=O)/N=C/C1CC1
H -0.8614 0.3385 -2.7819
H 1.0498 0.1531 1.9572
H -2.4368 -2.2629 -0.3318
O -1.0240 -1.0443 1.2450
H -3.5949 -2.4398 -1.6725
H 2.8540 1.8170 2.6188
C -0.9534 -0.0603 0.5387
H -0.6818 -1.2016 -1.9276
H 3.4768 -0.5302 2.0083
H 4.6199 0.0968 0.7349
H 2.7242 1.2387 -0.4258
H -2.9363 0.6626 0.7469
C 3.7249 0.2585 1.3141
P -2.8822 -0.1474 -1.5171
H -1.8885 1.6802 -0.2724
C -1.3779 -0.5711 -2.4806
N 0.2817 0.4572 0.0679
C 3.3543 1.6540 1.6760
C 1.2251 0.4801 0.9265
H -4.1155 -1.7249 -0.1469
C -3.2822 -1.8044 -0.8439
C -2.1461 0.6576 -0.0029
H -1.6972 -1.0988 -3.3792
C 2.5729 0.9330 0.5978
H 3.9947 2.4583 1.3506

## CP(C)CC(=O)/N=C\C1CC1, C8H14NOP

Rotational constants (GHz): 2.448, 0.420, 0.402

25
CP(C)CC(=O)/N=C\C1CC1
H -1.1929 2.4815 -0.5833
C -0.0712 -2.5041 -0.3326
H 0.9671 -2.2392 -0.2079
H 0.1736 -4.3397 0.8873
H -1.2598 -3.6889 -1.7862
H 1.7770 0.8465 1.5223
H -1.5572 -3.8031 0.6953
H -2.0704 -1.6890 -0.5757
H 0.4720 -4.2272 -1.6150
N -0.8041 -0.1546 -0.2632
C -1.0337 -1.3982 -0.4002
H 0.0830 0.5879 1.9994
C 1.5511 3.3327 -0.1817
C 0.7382 0.9970 1.2309
H -1.3987 4.0263 0.2715
H 1.3753 4.3891 -0.3851
H -1.9321 2.5219 1.0229
H 1.3653 2.7517 -1.0842
H 2.5951 3.2121 0.1037
O 1.3354 0.2843 -0.9715
C 0.5075 0.3198 -0.0850
C -0.5503 -3.7920 0.3054
P 0.4688 2.8427 1.2136
C -1.1661 2.9682 0.3906
C -0.3731 -3.7259 -1.1713

## C=C(C)/C=C/[C@@H](O)c1ccc([N+](=O)[O-])cc1, C12H13NO3

Rotational constants (GHz): 1.076, 0.215, 0.195

29
C=C(C)/C=C/[C@@H](O)c1ccc([N+](=O)[O-])cc1
C 0.9661 0.3639 -0.9866
O -3.5841 -3.6374 2.7568
H -2.3033 -3.7671 0.7461
C -2.1189 -2.7068 0.6772
N -3.4172 -2.4266 2.7441
C -1.3764 -2.1623 -0.3649
C -1.6828 0.0402 0.5642
C 1.3231 1.6512 -1.0885
H -0.9720 -2.8001 -1.1350
H 3.0833 0.8459 0.9805
H 0.5307 -0.7963 -3.1475
C -1.1544 -0.7898 -0.4264
H 0.6445 2.3423 -1.5802
C 3.5428 1.3204 0.1126
C -2.6306 -1.8582 1.6435
O -3.8592 -1.6543 3.5827
H -0.8969 0.6602 -1.9588
C -0.3262 -0.1700 -1.5273
H 2.0984 4.1709 -1.2541
H 4.4146 1.8780 0.4456
H 3.7211 3.9863 -0.3870
C -2.4271 -0.4859 1.6071
H -1.5039 1.1065 0.5203
H -2.8455 0.1375 2.3810
H 1.6098 -0.3638 -0.5050
O -0.0908 -1.1639 -2.5157
C 2.5683 2.2238 -0.5817
H 3.8766 0.5236 -0.5534
C 2.8102 3.5319 -0.7496

## CC(=O)OC#CCO, C5H6O3

Rotational constants (GHz): 7.070, 0.791, 0.753

14
CC(=O)OC#CCO
H -1.4651 1.9714 -2.6638
C 0.0541 -1.9626 2.2409
H 1.9867 -1.9010 2.1104
C -0.1284 1.4741 -1.0967
H -0.1044 3.1013 -2.4452
C -0.4042 2.0604 -2.4411
O 0.3243 2.0075 -0.1358
H -0.0977 -1.3119 3.1050
C -0.3059 -0.5303 0.0224
C -0.1691 -1.1893 1.0174
H -0.6702 -2.7712 2.3034
O -0.4921 0.1255 -1.1042
H 0.1416 1.5040 -3.1995
O 1.3304 -2.5778 2.2868